# Computed geometry (gas phase, Å, at the energy minimum)

## Nc1ccc([C@@H]2C[N@]2OC(F)(F)F)cc1, C9H9F3N2O

Rotational constants (GHz): 1.042, 0.388, 0.338

24
C9H9F3N2O
N -1.2417 -3.5428 -1.2817
C -1.0267 -2.2680 -0.7601
C -1.1587 -2.0259 0.6080
C -0.9984 -0.7441 1.1102
C -0.7075 0.3343 0.2744
C -0.5288 1.6664 0.8918
C -0.3040 2.9158 0.1370
N 0.8081 2.3655 0.9164
O 1.6982 1.7445 -0.0421
C 2.7241 1.1783 0.6348
F 2.3155 0.2737 1.5207
F 3.4840 0.5775 -0.2672
F 3.4651 2.0662 1.2872
C -0.5841 0.0861 -1.0919
C -0.7414 -1.1926 -1.6038
H -0.7772 -3.7181 -2.1566
H -1.0860 -4.2906 -0.6270
H -1.3874 -2.8443 1.2779
H -1.0960 -0.5782 2.1752
H -0.9852 1.7657 1.8675
H -0.6805 3.8571 0.5075
H -0.1908 2.8430 -0.9342
H -0.3550 0.8908 -1.7753
H -0.6455 -1.3602 -2.6686

## Nc1ccc(N2CC2)cc1, C8H10N2

Rotational constants (GHz): 4.130, 0.794, 0.692

20
C8H10N2
N 0.1603 1.4002 -3.2968
C 0.2186 0.7575 -2.0503
C 1.0062 1.2710 -1.0201
C 1.0081 0.6783 0.2355
C 0.2216 -0.4418 0.4937
N 0.2848 -1.0919 1.7503
C -0.9716 -1.3130 2.4545
C -0.0062 -0.2920 2.9334
C -0.5637 -0.9582 -0.5339
C -0.5659 -0.3656 -1.7898
H 1.0002 1.9062 -3.5262
H -0.0938 0.7850 -4.0525
H 1.6166 2.1467 -1.2004
H 1.6302 1.0832 1.0224
H -1.0578 -2.2614 2.9635
H -1.8723 -0.9482 1.9771
H -0.2709 0.7452 2.7708
H 0.6156 -0.4918 3.7934
H -1.1716 -1.8337 -0.3496
H -1.1883 -0.7759 -2.5749

## Nc1ccc(N2C[C@@H]2C2CCC2)cc1, C12H16N2

Rotational constants (GHz): 1.921, 0.326, 0.295

30
C12H16N2
N -1.7945 4.7950 -0.5740
C -1.1575 3.5704 -0.3160
C -0.1623 3.4743 0.6552
C 0.4244 2.2508 0.9538
C 0.0289 1.0925 0.2902
N 0.6781 -0.1425 0.5278
C 0.7776 -0.6023 1.9105
C -0.1420 -1.2705 0.9544
C 0.1617 -2.6018 0.3406
C -0.0999 -2.7831 -1.1737
C 1.1756 -3.6502 -1.2407
C 1.6330 -2.9945 0.0812
C -0.9680 1.1859 -0.6794
C -1.5546 2.4080 -0.9774
H -1.2188 5.5944 -0.3656
H -2.1600 4.8647 -1.5099
H 0.1538 4.3634 1.1858
H 1.2017 2.1949 1.7041
H 1.7150 -1.0754 2.1699
H 0.3368 0.0279 2.6732
H -1.1958 -1.0434 1.0911
H -0.3446 -3.3859 0.9079
H 0.0489 -1.8350 -1.6910
H -1.0445 -3.2258 -1.4831
H 1.8188 -3.5388 -2.1102
H 0.9446 -4.7052 -1.1005
H 2.1302 -3.6201 0.8197
H 2.2277 -2.1018 -0.1097
H -1.2812 0.2939 -1.2062
H -2.3331 2.4600 -1.7281

## Nc1ccc(N2C[C@@H]2S)cc1, C8H10N2S

Rotational constants (GHz): 3.039, 0.447, 0.399

21
C8H10N2S
N 2.7089 -2.3411 -1.3900
C 1.6756 -1.4606 -1.0401
C 1.9588 -0.1510 -0.6481
C 0.9441 0.7031 -0.2413
C -0.3781 0.2663 -0.2120
N -1.4161 1.1722 0.1260
C -2.3984 0.7660 1.1238
C -1.3639 1.7849 1.4365
S -1.7077 3.5373 1.4188
C -0.6663 -1.0377 -0.6001
C 0.3505 -1.8924 -1.0080
H 2.4141 -3.0872 -1.9984
H 3.5218 -1.8808 -1.7652
H 2.9824 0.2013 -0.6606
H 1.1741 1.7201 0.0481
H -2.2714 -0.2111 1.5745
H -3.4115 1.0846 0.9278
H -0.5484 1.4782 2.0800
H -1.9884 3.6376 2.7238
H -1.6914 -1.3832 -0.5940
H 0.1113 -2.9065 -1.3015

## Nc1ccc(N2C[C@@H]2[N+](=O)[O-])cc1, C8H9N3O2

Rotational constants (GHz): 1.692, 0.529, 0.469

22
C8H9N3O2
N 2.5528 -2.8114 -0.2900
C 1.6190 -1.8054 -0.0158
C 0.2859 -2.1215 0.2439
C -0.6297 -1.1286 0.5664
C -0.2247 0.1974 0.6441
N -1.1276 1.2166 1.0529
C -2.4818 1.2629 0.5330
C -1.4879 2.2970 0.1665
N -0.9682 2.2637 -1.2179
O -1.1297 1.2540 -1.8816
O -0.3638 3.2648 -1.5783
C 1.1066 0.5211 0.4019
C 2.0171 -0.4699 0.0695
H 2.1517 -3.6350 -0.7074
H 3.3460 -2.4938 -0.8224
H -0.0391 -3.1524 0.1909
H -1.6611 -1.3897 0.7602
H -3.2506 1.5097 1.2501
H -2.7382 0.5697 -0.2580
H -1.4544 3.3051 0.5458
H 1.4288 1.5518 0.4690
H 3.0487 -0.2062 -0.1227

## Nc1ccc(N2C[C@@H]2c2ccncc2)cc1, C13H13N3

Rotational constants (GHz): 1.757, 0.220, 0.211

29
C13H13N3
N 5.1089 -1.1004 -0.6223
C 3.7592 -0.9502 -0.2747
C 2.8016 -0.6628 -1.2486
C 1.4754 -0.4521 -0.8996
C 1.0750 -0.5181 0.4329
N -0.2955 -0.3782 0.7708
C -0.6425 0.5600 1.8240
C -0.9486 0.8700 0.3957
C -2.3290 0.7961 -0.1365
C -3.0968 -0.3594 -0.0261
C -4.3939 -0.3505 -0.5214
N -4.9658 0.7068 -1.1058
C -4.2181 1.8077 -1.2098
C -2.9109 1.9018 -0.7487
C 2.0261 -0.8025 1.4076
C 3.3536 -1.0157 1.0576
H 5.2483 -1.4282 -1.5640
H 5.6323 -1.6637 0.0276
H 3.0988 -0.6001 -2.2875
H 0.7411 -0.2417 -1.6659
H -1.4479 0.2497 2.4750
H 0.1651 1.1143 2.2866
H -0.3122 1.6214 -0.0598
H -2.6774 -1.2481 0.4237
H -5.0075 -1.2394 -0.4495
H -4.6881 2.6577 -1.6876
H -2.3591 2.8248 -0.8665
H 1.7250 -0.8678 2.4446
H 4.0827 -1.2313 1.8281